Calculated positions (Å), displacements from the relaxed shape (Å), forces (eV/Å, ±0.009) and work on the way back, half of force times distance (eV), a distorted molecule. Atoms in the order of the SMILES, hydrogens last

N#CC/C=C/[C@H]1C[C@H]1C(=O)O:

atom	x (Å)	y (Å)	z (Å)	dx (Å)	dy (Å)	dz (Å)	Fx (eV/Å)	Fy (eV/Å)	Fz (eV/Å)	work (eV)
N1	-0.32	-3.19	3.84	0.00	0.00	0.00	0.00	0.00	0.00	0.00
C2	-0.67	-2.27	3.23	0.00	0.00	0.00	0.00	0.01	-0.01	0.00
C3	-1.09	-1.09	2.47	0.00	0.00	0.00	-0.01	0.01	0.02	0.00
C4	0.04	-0.51	1.67	0.00	0.00	0.00	0.00	-0.01	0.02	0.00
C5	-0.01	-0.37	0.34	0.00	0.00	0.00	-0.02	0.00	0.00	0.00
C6	1.10	0.20	-0.44	0.00	0.00	0.00	0.03	-0.01	-0.01	0.00
C7	1.35	-0.24	-1.84	0.00	0.00	0.00	0.01	0.02	0.02	0.00
C8	0.85	1.15	-1.61	0.00	0.00	0.00	-0.02	-0.01	-0.02	0.00
C9	-0.55	1.45	-1.99	0.00	0.00	0.00	0.26	-0.12	0.08	0.00
O10	-1.43	0.65	-2.14	0.00	0.00	0.00	-0.02	0.08	-0.01	0.00
O11	-0.74	2.78	-2.15	0.00	0.00	0.00	8.17	-1.13	2.15	0.00
H12	-1.48	-0.36	3.18	0.00	0.00	0.00	0.01	-0.02	-0.01	0.00
H13	-1.91	-1.38	1.81	0.00	0.00	0.00	0.00	-0.01	-0.01	0.00
H14	0.92	-0.20	2.22	0.00	0.00	0.00	-0.01	-0.01	-0.01	0.00
H15	-0.89	-0.68	-0.21	0.00	0.00	0.00	0.01	0.00	0.01	0.00
H16	1.97	0.47	0.14	0.00	0.00	0.00	-0.01	0.00	0.00	0.00
H17	0.64	-0.93	-2.27	0.00	0.00	0.00	-0.01	-0.01	-0.01	0.00
H18	2.37	-0.35	-2.17	0.00	0.00	0.00	0.00	-0.01	0.00	0.00
H19	1.53	1.98	-1.70	0.00	0.00	0.00	-0.01	0.00	0.00	0.00
H20	-1.56	2.87	-2.36	0.11	-0.02	0.03	-8.39	1.19	-2.21	0.51

Sum of the work: 0.51 eV. Energy above the relaxed shape: 0.44 eV